Computed positions (Å), a relaxed molecule. Atoms in the order of the SMILES, hydrogens last

12
C5H6O
C 0.596 2.061 1.101
C 0.873 1.096 0.428
C 1.320 0.005 -0.370
C 0.647 -1.060 -0.841
O -0.635 -1.431 -0.712
C -1.499 -0.601 0.056
H 0.332 2.902 1.691
H 2.364 0.030 -0.647
H 1.182 -1.784 -1.440
H -2.467 -1.090 0.034
H -1.143 -0.522 1.081
H -1.569 0.392 -0.381

SMILES: C#C/C=C\OC